Enthalpies of isomers (calculated, isolated molecules, 298.15 K)

C5H8ClN (±0.17 kcal/mol):

isomer	enthalpy above the lowest of these (kcal/mol)
N/C=C/C=C/CCl	0.0
N/C=C\C=C\CCl	0.6
N/C=C/C=C\CCl	1.1
N/C=C\C=C/CCl	1.6

C10H11ClSi (±0.5 kcal/mol):

isomer	enthalpy above the lowest of these (kcal/mol)
CC#C[SiH2]Cc1ccc(Cl)cc1	0.0
C#CCC[SiH2]c1ccc(Cl)cc1	13.6

C8H15NO (±0.2 kcal/mol):

isomer	enthalpy above the lowest of these (kcal/mol)
C=CC/C=C(\O)CN(C)C	0.0
C=CC/C=C(/O)CN(C)C	1.6

C12H9N (±0.2 kcal/mol):

isomer	enthalpy above the lowest of these (kcal/mol)
C#C[C@H]1C[C@H]1c1ccc(C#N)cc1	0.0
C#C[C@H]1C[C@@H]1c1ccc(C#N)cc1	0.0

C12H17NO4 (±0.7 kcal/mol):

isomer	enthalpy above the lowest of these (kcal/mol)
CCc1ccc(O)c(N[C@H](CCO)C(=O)O)c1	0.0
CCO[C@H]1CC[C@@H](Cc2ncco2)[C@@H]1C(=O)O	7.9
COC(=O)CCOc1ccc(OC)c(C)c1N	20.1
COC(=O)c1nc2c(o1)C[C@H](C(C)(C)CO)C2	27.2
COC(=O)C1(COc2ccon2)CCCCC1	42.6

C8H14N2O (±0.5 kcal/mol):

isomer	enthalpy above the lowest of these (kcal/mol)
C=CC1CCN(C(N)=O)CC1	0.0
C=C[C@H]1CCC[C@@H](C(N)=O)N1	2.7
C=CN1CCC(C(N)=O)CC1	5.9
CC(C)CC(=N)OCCC#N	11.2

C17H26N2OS (±0.3 kcal/mol):

isomer	enthalpy above the lowest of these (kcal/mol)
CO[C@H]1CC[C@H](C[C@H](S)Cc2cccc3c2NCN3)[C@@H]1C	0.0
CO[C@H]1CC[C@H](C[C@H](S)Cc2cccc3c2NCN3)[C@H]1C	0.2
CO[C@H]1CC[C@H](C[C@@H](S)Cc2cccc3c2NCN3)[C@H]1C	0.7
CO[C@H]1CC[C@@H](C[C@@H](S)Cc2cccc3c2NCN3)[C@H]1C	1.0

C12H11N7O4S (±0.3 kcal/mol):

isomer	enthalpy above the lowest of these (kcal/mol)
C[C@H](C#N)[C@]1(/C=N/O)c2nnoc2[C@@H](C(=O)N/C=N/O)S[C@@H]1C#N	0.0
C[C@H](C#N)[C@]1(/C=N\O)c2nnoc2[C@H](C(=O)N/C=N\O)S[C@H]1C#N	4.8
C[C@H](C#N)[C@]1(/C=N\O)c2nnoc2[C@@H](C(=O)N/C=N/O)S[C@@H]1C#N	5.8
C[C@H](C#N)[C@]1(/C=N\O)c2nnoc2[C@H](C(=O)N/C=N/O)S[C@H]1C#N	9.5